Effects of one substituent, computed (isolated molecules, 298.15 K, machine-learned potential, ±2 kJ/mol)

**Bond dissociation enthalpy**

substituent	molecule	product	bond dissociation enthalpy (kJ/mol)
aminomethyl	[N-]=[N+]=NC(=O)CC(O)CCN	[N-]=[N+]=NC(=O)[CH]C(O)CCN + [H]	384
acetyl	CC(=O)CC(O)CC(=O)N=[N+]=[N-]	CC(=O)CC(O)[CH]C(=O)N=[N+]=[N-] + [H]	393
formyl	[N-]=[N+]=NC(=O)CC(O)CC=O	[N-]=[N+]=NC(=O)[CH]C(O)CC=O + [H]	394
carboxy	[N-]=[N+]=NC(=O)CC(O)CC(=O)O	[N-]=[N+]=NC(=O)[CH]C(O)CC(=O)O + [H]	397
tert-butyl	CC(C)(C)CC(O)CC(=O)N=[N+]=[N-]	CC(C)(C)CC(O)[CH]C(=O)N=[N+]=[N-] + [H]	398
ethyl	CCCC(O)CC(=O)N=[N+]=[N-]	CCCC(O)[CH]C(=O)N=[N+]=[N-] + [H]	398
phenyl	[N-]=[N+]=NC(=O)CC(O)Cc1ccccc1	[N-]=[N+]=NC(=O)[CH]C(O)Cc1ccccc1 + [H]	398
H	CC(O)CC(=O)N=[N+]=[N-]	CC(O)[CH]C(=O)N=[N+]=[N-] + [H]	400

substituent	molecule	product	bond dissociation enthalpy (kJ/mol)
tert-butyl	CC(=O)OCNc1cccc(C(C)(C)C)c1	CC(=O)OC[N]c1cccc(C(C)(C)C)c1 + [H]	385
methylthio	CSc1cccc(NCOC(C)=O)c1	CSc1cccc([N]COC(C)=O)c1 + [H]	387
acetamido	CC(=O)Nc1cccc(NCOC(C)=O)c1	CC(=O)Nc1cccc([N]COC(C)=O)c1 + [H]	388
mercapto	CC(=O)OCNc1cccc(S)c1	CC(=O)OC[N]c1cccc(S)c1 + [H]	390
acetyl	CC(=O)OCNc1cccc(C(C)=O)c1	CC(=O)OC[N]c1cccc(C(C)=O)c1 + [H]	390
fluoro	CC(=O)OCNc1cccc(F)c1	CC(=O)OC[N]c1cccc(F)c1 + [H]	390
carboxy	CC(=O)OCNc1cccc(C(=O)O)c1	CC(=O)OC[N]c1cccc(C(=O)O)c1 + [H]	392
carbamoyl	CC(=O)OCNc1cccc(C(N)=O)c1	CC(=O)OC[N]c1cccc(C(N)=O)c1 + [H]	392

**Proton affinity**

substituent	molecule	product	proton affinity (kJ/mol)
nitro	NCc1ccc2ccc([N+](=O)[O-])nc2c1	NCc1ccc2ccc([N+](=O)[O-])[nH+]c2c1	920
chloro	NCc1ccc2ccc(Cl)nc2c1	NCc1ccc2ccc(Cl)[nH+]c2c1	945
bromo	NCc1ccc2ccc(Br)nc2c1	NCc1ccc2ccc(Br)[nH+]c2c1	948
methyl	Cc1ccc2ccc(CN)cc2n1	Cc1ccc2ccc(CN)cc2[nH+]1	986
hydroxymethyl	NCc1ccc2ccc(CO)nc2c1	NCc1ccc2ccc(CO)[nH+]c2c1	987
amino	NCc1ccc2ccc(N)nc2c1	NCc1ccc2ccc(N)[nH+]c2c1	988
ethyl	CCc1ccc2ccc(CN)cc2n1	CCc1ccc2ccc(CN)cc2[nH+]1	990
aminomethyl	NCc1ccc2ccc(CN)nc2c1	NCc1ccc2ccc(CN)[nH+]c2c1	1013